# Bonds broken and formed, calculated (isolated molecules, 298.15 K, bond dissociation enthalpies in kJ/mol, machine-learned potential, ±2 kJ/mol)

C=CC1CCCC(CN)C1 + chlorine, ClCl -> NCC1CCCC(Cl)C1 + vinyl chloride, C=CCl
Broken: C-C in C=CC1CCCC(CN)C1 418.0, Cl-Cl in chlorine, ClCl 242.0
Formed: C-Cl in NCC1CCCC(Cl)C1 360.9, C-Cl in vinyl chloride, C=CCl 396.0
ΔH = 660.0 - 756.9 = -96.9 kJ/mol

C=CC1CC1c1ccc(N)cc1 + hydrogen chloride, Cl -> C=CC1CC1Cl + aniline, Nc1ccccc1
Broken: C-C in C=CC1CC1c1ccc(N)cc1 470.7, Cl-H in hydrogen chloride, Cl 431.1
Formed: C-Cl in C=CC1CC1Cl 379.1, C-H in aniline, Nc1ccccc1 475.5
ΔH = 901.8 - 854.6 = 47.2 kJ/mol

CC(=O)C(C)CCBr + ammonia, N -> NCCBr + 2-butanone, CCC(C)=O
Broken: C-C in CC(=O)C(C)CCBr 329.5, N-H in ammonia, N 448.6
Formed: C-N in NCCBr 352.9, C-H in 2-butanone, CCC(C)=O 382.6
ΔH = 778.1 - 735.5 = 42.6 kJ/mol

NCC1CC(=O)N(C2CC2)C1 + hydrogen sulfide, S -> NCS + O=C1CCCN1C1CC1
Broken: C-C in NCC1CC(=O)N(C2CC2)C1 339.5, S-H in hydrogen sulfide, S 380.5
Formed: C-S in NCS 288.9, C-H in O=C1CCCN1C1CC1 411.2
ΔH = 720.0 - 700.1 = 19.9 kJ/mol